## Calculated deprotonation enthalpies (gas phase, 298.15 K, machine-learned potential, ±2 kJ/mol)

### CC(=O)NC1CC(N)C(=O)O1

{"ion_formed": "CC(=O)[N-]C1CC(N)C(=O)O1", "atom": "N", "deprotonation_enthalpy_kj_per_mol": 1433.4}
{"ion_formed": "CC(=O)NC1C[C-](N)C(=O)O1", "atom": "C", "deprotonation_enthalpy_kj_per_mol": 1509.0}
{"ion_formed": "[CH2-]C(=O)NC1CC(N)C(=O)O1", "atom": "C", "deprotonation_enthalpy_kj_per_mol": 1511.7}

### CC(=O)NC1CC(NC(C)=O)C(=O)O1

{"ion_formed": "CC(=O)[N-]C1CC(NC(C)=O)C(=O)O1", "atom": "N", "deprotonation_enthalpy_kj_per_mol": 1409.6}
{"ion_formed": "CC(=O)[N-]C1CC(NC(C)=O)OC1=O", "atom": "N", "deprotonation_enthalpy_kj_per_mol": 1437.5}
{"ion_formed": "CC(=O)N[C-]1CC(NC(C)=O)OC1=O", "atom": "C", "deprotonation_enthalpy_kj_per_mol": 1471.7}
{"ion_formed": "[CH2-]C(=O)NC1CC(NC(C)=O)C(=O)O1", "atom": "C", "deprotonation_enthalpy_kj_per_mol": 1481.3}
{"ion_formed": "[CH2-]C(=O)NC1CC(NC(C)=O)OC1=O", "atom": "C", "deprotonation_enthalpy_kj_per_mol": 1531.3}

### CC(=O)NC1CC(O)C(=O)O1

{"ion_formed": "CC(=O)[N-]C1CC(O)C(=O)O1", "atom": "N", "deprotonation_enthalpy_kj_per_mol": 1419.3}
{"ion_formed": "CC(=O)NC1CC([O-])C(=O)O1", "atom": "O", "deprotonation_enthalpy_kj_per_mol": 1442.3}
{"ion_formed": "CC(=O)NC1C[C-](O)C(=O)O1", "atom": "C", "deprotonation_enthalpy_kj_per_mol": 1510.8}
{"ion_formed": "[CH2-]C(=O)NC1CC(O)C(=O)O1", "atom": "C", "deprotonation_enthalpy_kj_per_mol": 1511.5}

### CC(=O)NC1CC(O)OC1=O

{"ion_formed": "CC(=O)[N-]C1CC(O)OC1=O", "atom": "N", "deprotonation_enthalpy_kj_per_mol": 1423.8}
{"ion_formed": "CC(=O)N[C-]1CC(O)OC1=O", "atom": "C", "deprotonation_enthalpy_kj_per_mol": 1489.2}
{"ion_formed": "[CH2-]C(=O)NC1CC(O)OC1=O", "atom": "C", "deprotonation_enthalpy_kj_per_mol": 1499.4}